Relaxed molecules, calculated positions (Å). Atoms in the order of the SMILES, hydrogens last

# COCCOC(=N)CP(C)C

atom x y z
C1 -0.890 -3.662 -0.914
O2 -0.933 -2.262 -0.781
C3 -1.894 -1.863 0.167
C4 -1.850 -0.369 0.306
O5 -0.625 -0.039 0.959
C6 -0.347 1.275 1.054
N7 -1.177 2.148 0.644
C8 1.020 1.486 1.620
P9 2.394 1.546 0.364
C10 1.972 0.116 -0.705
C11 1.797 2.905 -0.716
H12 -0.133 -3.895 -1.657
H13 -1.855 -4.058 -1.248
H14 -0.625 -4.142 0.034
H15 -1.695 -2.335 1.136
H16 -2.899 -2.162 -0.158
H17 -2.691 -0.005 0.897
H18 -1.886 0.113 -0.670
H19 -0.799 3.077 0.795
H20 1.057 2.430 2.166
H21 1.258 0.682 2.314
H22 0.965 0.170 -1.115
H23 2.689 0.086 -1.524
H24 2.060 -0.810 -0.139
H25 1.845 3.853 -0.182
H26 0.780 2.740 -1.074
H27 2.466 2.976 -1.574

Double bond: C6=N7

# C[Si](C)(C)/C=C/C=N\F

atom x y z
C1 -0.812 2.166 1.255
Si2 0.212 0.887 0.364
C3 0.885 1.570 -1.236
C4 1.615 0.296 1.442
C5 -0.904 -0.572 -0.022
C6 -0.492 -1.675 -0.671
C7 -1.401 -2.778 -0.940
N8 -1.165 -3.887 -1.534
F9 0.188 -3.926 -1.936
H10 -0.216 3.042 1.510
H11 -1.219 1.762 2.183
H12 -1.648 2.500 0.639
H13 1.538 2.425 -1.050
H14 1.466 0.816 -1.768
H15 0.081 1.898 -1.895
H16 2.205 -0.465 0.930
H17 1.241 -0.141 2.369
H18 2.283 1.119 1.702
H19 -1.948 -0.548 0.286
H20 0.526 -1.789 -1.017
H21 -2.431 -2.703 -0.612

Double bonds: C5=C6, C7=N8